Bond dissociation enthalpy by substituent, computed (gas phase, 298.15 K, ±0.5 kcal/mol):

substituent,molecule,product,bond dissociation enthalpy (kcal/mol)
carboxymethyl,O=C(O)CCOC(=O)OC[SiH3],O=[C]OCCC(=O)O + [O]C[SiH3],95.3
ethynyl,C#CCOC(=O)OC[SiH3],C#CCO[C]=O + [O]C[SiH3],94.9
H,COC(=O)OC[SiH3],CO[C]=O + [O]C[SiH3],94.8
propynyl,CC#CCOC(=O)OC[SiH3],CC#CCO[C]=O + [O]C[SiH3],94.5
4-methylphenyl,Cc1ccc(COC(=O)OC[SiH3])cc1,Cc1ccc(CO[C]=O)cc1 + [O]C[SiH3],94.4